**Computed conformers (isolated molecules, atoms numbered as in the SMILES, hydrogens last, ±0.4 kJ/mol)**

CC(C)(C)[C@@H]1CC[C@H](CCO)CC[C@H]1C(F)F

conformer	shape	relative energy (kJ/mol)
1	C1-C2-C5-C6 82°; C7-C8-C9-C10 57°; C8-C9-C10-O11 171°; C9-C10-O11-H37 176°; C13-C14-C15-F16 -57°	0.0
2	C1-C2-C5-C6 81°; C7-C8-C9-C10 166°; C8-C9-C10-O11 79°; C9-C10-O11-H37 177°; C13-C14-C15-F16 -57°	3.1
3	C1-C2-C5-C6 -158°; C7-C8-C9-C10 -68°; C8-C9-C10-O11 -176°; C9-C10-O11-H37 -59°; C13-C14-C15-F16 71°	3.7
4	C1-C2-C5-C6 -68°; C7-C8-C9-C10 175°; C8-C9-C10-O11 -171°; C9-C10-O11-H37 -177°; C13-C14-C15-F16 -55°	4.4
5	C1-C2-C5-C6 -162°; C7-C8-C9-C10 -86°; C8-C9-C10-O11 61°; C9-C10-O11-H37 -81°; C13-C14-C15-F16 -58°	7.0

FCc1cc(-c2ccc(C(F)(F)F)cc2)on1

conformer	shape	relative energy (kJ/mol)
1	F1-C2-C3-C4 -53°; C4-C5-C6-C7 1°; C8-C9-C10-F11 103°	0.0
2	F1-C2-C3-C4 174°; C4-C5-C6-C7 -179°; C8-C9-C10-F11 -23°	12.2

CO[C@@H]1CC[C@@H](NC(=O)N[C@@H]2CN[C@H](OC)C2)CCN1

conformer	shape	relative energy (kJ/mol)
1	C1-O2-C3-C4 -167°; C5-C6-N7-C8 -70°; C6-N7-C8-O9 -11°; N7-C8-N10-C11 168°; C8-N10-C11-C12 -72°; hydrogen bond N10-H···O15 2.18 Å	0.0
2	C1-O2-C3-C4 -169°; C5-C6-N7-C8 -154°; C6-N7-C8-O9 -11°; N7-C8-N10-C11 170°; C8-N10-C11-C12 -73°; hydrogen bond N10-H···O15 2.18 Å	5.3
3	C1-O2-C3-C4 -64°; C5-C6-N7-C8 -161°; C6-N7-C8-O9 13°; N7-C8-N10-C11 -166°; C8-N10-C11-C12 -162°	9.2
4	C1-O2-C3-C4 -173°; C5-C6-N7-C8 -160°; C6-N7-C8-O9 -10°; N7-C8-N10-C11 172°; C8-N10-C11-C12 -70°	20.2
5	C1-O2-C3-C4 -75°; C5-C6-N7-C8 84°; C6-N7-C8-O9 -175°; N7-C8-N10-C11 -172°; C8-N10-C11-C12 -78°; hydrogen bond N10-H···N20 2.00 Å	30.2

CO[C@@H]1CC[C@H](NC(=O)N[C@@H]2CN[C@@H](OC)C2)CCN1

conformer	shape	relative energy (kJ/mol)
1	C1-O2-C3-C4 -168°; C5-C6-N7-C8 86°; C6-N7-C8-O9 -8°; N7-C8-N10-C11 166°; C8-N10-C11-C12 -83°	0.0
2	C1-O2-C3-C4 -81°; C5-C6-N7-C8 153°; C6-N7-C8-O9 5°; N7-C8-N10-C11 -172°; C8-N10-C11-C12 51°; hydrogen bond N13-H···O9 2.29 Å	4.8
3	C1-O2-C3-C4 -65°; C5-C6-N7-C8 80°; C6-N7-C8-O9 -7°; N7-C8-N10-C11 167°; C8-N10-C11-C12 -77°	7.3
4	C1-O2-C3-C4 -170°; C5-C6-N7-C8 -70°; C6-N7-C8-O9 9°; N7-C8-N10-C11 -174°; C8-N10-C11-C12 51°; hydrogen bond N13-H···O9 2.30 Å	8.9
5	C1-O2-C3-C4 -68°; C5-C6-N7-C8 171°; C6-N7-C8-O9 158°; N7-C8-N10-C11 -173°; C8-N10-C11-C12 52°; hydrogen bond N13-H···O9 2.28 Å	13.8

CC(C)(C)[C@H]1CC[C@@H](c2ccco2)CC1

conformer	shape	relative energy (kJ/mol)
1	C1-C2-C5-C6 175°; C7-C8-C9-C10 -10°; C2 on C5 equatorial; C9 on C8 axial	0.0
2	C1-C2-C5-C6 58°; C7-C8-C9-C10 -116°; C2 on C5 equatorial; C9 on C8 axial	4.7
3	C1-C2-C5-C6 56°; C7-C8-C9-C10 -163°; C2 on C5 equatorial; C9 on C8 axial	7.9
4	C1-C2-C5-C6 -174°; C7-C8-C9-C10 -116°	19.0
5	C1-C2-C5-C6 -176°; C7-C8-C9-C10 -115°	20.3

CC(C)(C)[C@H]1CC[C@H](c2ccco2)CC1

conformer	shape	relative energy (kJ/mol)
1	C1-C2-C5-C6 52°; C7-C8-C9-C10 -8°; C2 on C5 equatorial; C9 on C8 equatorial	0.0
2	C1-C2-C5-C6 -63°; C7-C8-C9-C10 119°; C2 on C5 equatorial; C9 on C8 equatorial	0.6
3	C1-C2-C5-C6 48°; C7-C8-C9-C10 115°	24.2
4	C1-C2-C5-C6 166°; C7-C8-C9-C10 -119°	24.3